Heats of reaction (calculated, gas phase, 298.15 K, ±0.03 eV)

reaction	type	ΔH (eV)	ΔG (eV)	log10 K
CCc1occc1F + O[N+](=O)[O-] (nitric acid) → CCc1oc([N+](=O)[O-])cc1F + O (water)	nitration of the aromatic ring with nitric acid	-1.106	-1.048	17.7